Reaction energies, calculated (gas phase, 298.15 K, ±0.7 kcal/mol):

| reaction | type | ΔH (kcal/mol) | Gibbs energy of reaction (kcal/mol) |
| --- | --- | --- | --- |
| c1ncc(C2CCC2)s1 + chlorine (ClCl) → ClC1CC(c2cncs2)C1 + hydrogen chloride (Cl) | chlorination of a saturated carbon | -31.5 | -30.9 |
| c1ncc(C2CCC2)s1 + chlorine (ClCl) → Clc1ncc(C2CCC2)s1 + hydrogen chloride (Cl) | chlorination of the aromatic ring | -27.1 | -26.7 |
| c1ncc(C2CCC2)s1 + hydrogen ([H][H]) → CCC(C)c1cncs1 | opening of the four-membered ring with hydrogen | -35.5 | -28.1 |
| c1ncc(C2CCC2)s1 + chlorine (ClCl) → ClC1CCC1c1cncs1 + hydrogen chloride (Cl) | chlorination of a saturated carbon | -32.0 | -31.4 |
| C=Cc1ccccc1Cc1ccccc1 + hydrogen chloride (Cl) → CC(Cl)c1ccccc1Cc1ccccc1 | addition of hydrogen chloride to the C=C bond | -15.1 | -4.2 |
| C=Cc1ccccc1Cc1ccccc1 + nitric acid (O[N+](=O)[O-]) → C=Cc1ccccc1Cc1ccccc1[N+](=O)[O-] + water (O) | nitration of the aromatic ring with nitric acid | -28.4 | -26.5 |
| C=Cc1ccccc1Cc1ccccc1 + bromine (BrBr) → BrCC(Br)c1ccccc1Cc1ccccc1 | addition of bromine to the C=C bond | -27.7 | -15.6 |
| C=Cc1ccccc1Cc1ccccc1 + hydrogen chloride (Cl) → ClCCc1ccccc1Cc1ccccc1 | addition of hydrogen chloride to the C=C bond | -13.5 | -2.8 |